Calculated torsional profiles (isolated molecules, the rest relaxed at each angle, atoms numbered as in the SMILES, hydrogens last, ±0.1 kcal/mol):

**C[SiH2]NC(C)=O**

C1-Si2-N3-C4 angle (degrees): energy (kcal/mol)
0: 3.0
60: 0.0
120: 3.3
180: 1.1
240: 3.3
300: 0.0

**C#CC(=O)OC**

C2-C3-O5-C6 angle (degrees): energy (kcal/mol)
0: 5.0
60: 9.6
120: 9.1
180: 0.0
240: 9.1
300: 9.6